## Calculated bonds broken and formed (isolated molecules, 298.15 K, bond dissociation enthalpies in kcal/mol, ±0.6 kcal/mol)

CCc1c[nH]c2cc(CO)ccc12 + N -> CCc1c[nH]c2cc(CN)ccc12 + O; broken C-O in CCc1c[nH]c2cc(CO)ccc12 80.7, N-H in N 107.2; formed C-N in CCc1c[nH]c2cc(CN)ccc12 72.4, O-H in O 118.6; ΔH 187.9 - 191.0 = -3.1 kcal/mol

CCc1c[nH]c2cc(Cl)ccc12 + N -> CCN + Clc1ccc2cc[nH]c2c1; broken C-C in CCc1c[nH]c2cc(Cl)ccc12 109.6, N-H in N 107.2; formed C-N in CCN 85.1, C-H in Clc1ccc2cc[nH]c2c1 120.1; ΔH 216.8 - 205.2 = 11.6 kcal/mol

CCc1c[nH]c2cc(N)ccc12 + Br -> CC(Br)c1c[nH]c2cc(N)ccc12 + [H][H]; broken C-H in CCc1c[nH]c2cc(N)ccc12 86.6, Br-H in Br 87.2; formed C-Br in CC(Br)c1c[nH]c2cc(N)ccc12 59.3, H-H in [H][H] 104.1; ΔH 173.8 - 163.4 = 10.4 kcal/mol